A distorted molecule: computed positions (pm) and forces (nN, ±0.014); atoms in the order of the SMILES, hydrogens last

**COc1ccc(COC(=O)C[N+](=O)[O-])cc1**

Energy above the relaxed shape: 1345 zJ

27
positions, forces
C 136.0 -402.4 -185.3 -1.243 -3.848 4.380
O 185.9 -279.3 -222.1 -0.615 0.009 -2.322
C 156.2 -179.9 -143.5 -1.804 7.265 10.766
C 192.6 -41.8 -166.6 5.204 -17.211 -16.099
C 164.1 62.7 -101.2 3.250 -0.054 -8.165
C 118.6 49.5 9.3 -14.049 -0.786 27.570
C 91.4 174.3 101.6 2.299 0.963 -2.257
O -25.6 254.5 67.5 -4.000 -2.590 1.548
C -146.1 206.3 120.9 13.328 -12.997 13.222
O -157.7 108.9 218.2 2.156 8.349 -8.715
C -254.4 262.1 75.2 -12.320 11.096 -6.536
N -383.8 230.7 150.1 -1.321 -11.007 -13.126
O -466.6 143.0 97.0 4.620 3.474 1.266
O -407.6 289.0 241.9 -2.112 7.562 11.734
C 66.3 -73.5 78.2 12.105 -0.879 -20.765
C 101.6 -193.6 0.4 -0.839 4.291 -4.189
H 178.5 -435.3 -89.1 0.780 0.421 -0.353
H 165.2 -474.6 -254.7 1.083 -1.198 -2.222
H 28.7 -431.1 -161.3 0.700 2.930 -1.466
H 251.6 -52.3 -276.4 -2.344 2.189 4.421
H 201.2 143.5 -132.9 3.774 10.494 -3.766
H 94.9 160.9 206.7 -0.997 -1.648 1.386
H 174.2 245.4 91.3 -0.312 0.113 -1.006
H -266.1 232.2 -32.5 -0.457 0.956 1.424
H -254.0 388.8 87.7 0.470 -5.579 -1.138
H 22.2 -85.7 158.0 -6.799 -0.547 12.877
H 61.7 -288.3 20.9 -0.561 -1.766 1.532